Isomers, calculated (gas phase, 298.15 K)

C4H4F2 (±0.3 kcal/mol):

isomer,enthalpy above the lowest of these (kcal/mol)
FC(F)C1=CC1,23.1
FCC1=C[C@H]1F,22.3
FC(F)C1C=C1,18.9
FCC#CCF,14.9
FC=C=CCF,14.1
CC#CC(F)F,2.3
C#CCC(F)F,0.4
C=C=CC(F)F,0.0

C9H16O2 (±0.2 kcal/mol):

isomer,enthalpy above the lowest of these (kcal/mol)
C=CC[C@H](O)[C@H](O)C1CCC1,1.3
C=CC[C@H](O)[C@@H](O)C1CCC1,0.0

C9H14Si (±0.2 kcal/mol):

isomer,enthalpy above the lowest of these (kcal/mol)
[SiH3]/C=C/C=C\C=C/C1CC1,3.0
[SiH3]/C=C/C=C/C=C\C1CC1,1.5
[SiH3]/C=C/C=C\C=C\C1CC1,1.5
[SiH3]/C=C/C=C/C=C/C1CC1,0.0

C8H9F3O4 (±0.2 kcal/mol):

isomer,enthalpy above the lowest of these (kcal/mol)
C=C(CO/C=C\OC(F)(F)F)OC(C)=O,0.5
C=C(CO/C=C/OC(F)(F)F)OC(C)=O,0.0

C12H17BO2 (±0.2 kcal/mol):

isomer,enthalpy above the lowest of these (kcal/mol)
OB(O)[C@H]1CC[C@H](Cc2ccccc2)C1,0.3
OB(O)[C@H]1CC[C@@H](Cc2ccccc2)C1,0.0

C8H14N4O (±0.6 kcal/mol):

isomer,enthalpy above the lowest of these (kcal/mol)
CN(C)[C@H]1CCC[C@@H]1C(=O)N=[N+]=[N-],66.8
CC(C)(CNc1ncccn1)NO,52.5
CN(C)c1cc(CO)nc(NN)c1,51.7
Cc1nc(N(C)C)nc(N)c1CO,14.4
N#C[C@H]1CC[C@H](N)C[C@@H]1NC(N)=O,0.0

C11H14NP (±0.2 kcal/mol):

isomer,enthalpy above the lowest of these (kcal/mol)
C=C(/C=C\c1ccncc1)P(C)C,4.4
C=C(/C=C/c1ccncc1)P(C)C,0.0

C10H8ClN (±0.5 kcal/mol):

isomer,enthalpy above the lowest of these (kcal/mol)
C#C[C@H]1N[C@@H]1c1ccc(Cl)cc1,74.5
N#Cc1ccc(C/C=C\Cl)cc1,27.1
N#CC/C=C/c1cccc(Cl)c1,25.7
N#Cc1cccc(/C=C/CCl)c1,25.3
N#Cc1ccc(/C=C/CCl)cc1,25.1
C/C(=C\Cl)c1ccc(C#N)cc1,23.7
Cc1ccc2ccc(Cl)nc2c1,1.0
Nc1cccc2ccc(Cl)cc12,0.0